## Conformers (calculated, gas phase, atoms numbered as in the SMILES, hydrogens last, ±0.1 kcal/mol)

### COC[C@H]1CCc2c([C@@](CO)(NO)C(=O)O)cnnc2S1

conformer: shape, energy above the lowest (kcal/mol)
- 1: C1-O2-C3-C4 179°; O2-C3-C4-C5 63°; C7-C8-C9-C10 -71°; C8-C9-C10-O11 177°; C9-C10-O11-H34 72°; hydrogen bond O11-H···O15 2.21 Å; hydrogen bond O13-H···O11 2.15 Å, 0.00
- 2: C1-O2-C3-C4 180°; O2-C3-C4-C5 64°; C7-C8-C9-C10 179°; C8-C9-C10-O11 -177°; C9-C10-O11-H34 -167°, 1.34
- 3: C1-O2-C3-C4 82°; O2-C3-C4-C5 66°; C7-C8-C9-C10 -180°; C8-C9-C10-O11 57°; C9-C10-O11-H34 47°; hydrogen bond O11-H···O13 1.92 Å, 2.66
- 4: C1-O2-C3-C4 179°; O2-C3-C4-C5 65°; C7-C8-C9-C10 177°; C8-C9-C10-O11 -58°; C9-C10-O11-H34 -43°; hydrogen bond O11-H···O15 2.14 Å, 2.89
- 5: C1-O2-C3-C4 72°; O2-C3-C4-C5 47°; C7-C8-C9-C10 53°; C8-C9-C10-O11 59°; C9-C10-O11-H34 -75°, 3.05

### FC(F)/C=C/c1cccc(OC(F)(F)F)c1

- 1: F1-C2-C4-C5 -122°; C4-C5-C6-C7 -171°; C9-C10-O11-C12 -173°; C10-O11-C12-F13 177°, 0.00
- 2: F1-C2-C4-C5 -122°; C4-C5-C6-C7 6°; C9-C10-O11-C12 -2°; C10-O11-C12-F13 -179°, 0.03
- 3: F1-C2-C4-C5 -122°; C4-C5-C6-C7 -173°; C9-C10-O11-C12 -1°; C10-O11-C12-F13 -61°, 0.06
- 4: F1-C2-C4-C5 -122°; C4-C5-C6-C7 -6°; C9-C10-O11-C12 174°; C10-O11-C12-F13 64°, 0.10
- 5: F1-C2-C4-C5 -126°; C4-C5-C6-C7 -9°; C9-C10-O11-C12 -4°; C10-O11-C12-F13 -178°, 0.66

### FC(F)/C=C\c1cccc(OC(F)(F)F)c1

- 1: F1-C2-C4-C5 -144°; C4-C5-C6-C7 143°; C9-C10-O11-C12 -95°; C10-O11-C12-F13 61°, 0.00
- 2: F1-C2-C4-C5 -98°; C4-C5-C6-C7 38°; C9-C10-O11-C12 -94°; C10-O11-C12-F13 178°, 0.12
- 3: F1-C2-C4-C5 -99°; C4-C5-C6-C7 -142°; C9-C10-O11-C12 169°; C10-O11-C12-F13 -54°, 0.40
- 4: F1-C2-C4-C5 -144°; C4-C5-C6-C7 -39°; C9-C10-O11-C12 2°; C10-O11-C12-F13 179°, 0.47
- 5: F1-C2-C4-C5 -144°; C4-C5-C6-C7 142°; C9-C10-O11-C12 -2°; C10-O11-C12-F13 -179°, 0.57

### S[C@]1(CCc2nccc3nocc23)Cc2cccnc2C1

- 1: H22-S1-C2-C3 -176°; S1-C2-C3-C4 -170°; C2-C3-C4-C5 -74°; C3-C4-C5-N6 -35°, 0.00
- 2: H22-S1-C2-C3 -63°; S1-C2-C3-C4 -52°; C2-C3-C4-C5 -65°; C3-C4-C5-N6 -61°, 0.15
- 3: H22-S1-C2-C3 -170°; S1-C2-C3-C4 -64°; C2-C3-C4-C5 173°; C3-C4-C5-N6 99°, 0.77
- 4: H22-S1-C2-C3 179°; S1-C2-C3-C4 62°; C2-C3-C4-C5 176°; C3-C4-C5-N6 -8°, 1.07
- 5: H22-S1-C2-C3 -83°; S1-C2-C3-C4 54°; C2-C3-C4-C5 62°; C3-C4-C5-N6 55°, 1.09